Molecules relaxed and distorted, calculated positions (Å). Atoms in the order of the SMILES, hydrogens last

C[S@@](=O)C(=O)CCC(=O)O

Relaxed:
Positions:
C1 2.663 -0.085 0.283
S2 1.729 -0.360 1.800
O3 1.469 0.960 2.422
C4 0.210 -0.846 0.855
O5 0.204 -1.889 0.261
C6 -0.930 0.126 0.959
C7 -1.894 -0.043 -0.197
C8 -1.242 0.328 -1.500
O9 -0.104 0.702 -1.625
O10 -2.085 0.197 -2.538
H11 2.703 -1.025 -0.263
H12 2.168 0.688 -0.300
H13 3.658 0.228 0.587
H14 -1.425 -0.059 1.916
H15 -0.521 1.134 1.019
H16 -2.779 0.578 -0.069
H17 -2.238 -1.074 -0.282
H18 -1.590 0.443 -3.329

3.487 eV higher:
Positions:
C1 2.644 -0.111 0.197
S2 1.828 -0.336 1.786
O3 1.459 0.995 2.515
C4 0.222 -0.733 0.755
O5 0.182 -1.907 0.261
C6 -0.975 0.192 0.903
C7 -1.940 -0.054 -0.158
C8 -1.217 0.240 -1.599
O9 -0.199 0.672 -1.590
O10 -2.102 0.183 -2.567
H11 2.708 -0.917 -0.280
H12 2.105 0.616 -0.292
H13 3.577 0.149 0.461
H14 -1.554 -0.018 1.894
H15 -0.457 1.156 1.100
H16 -2.893 0.571 -0.085
H17 -2.226 -1.033 -0.290
H18 -1.588 0.377 -3.192

C=C(C)CO[SiH2]CO

0.219 eV higher:
Positions:
C1 1.230 -0.409 -1.784
C2 0.403 -1.020 -0.931
C3 -0.925 -1.581 -1.337
C4 0.786 -1.206 0.511
O5 -0.229 -0.727 1.384
Si6 -0.243 0.779 2.039
C7 -0.772 2.175 0.854
O8 0.184 2.302 -0.240
H9 2.182 -0.014 -1.455
H10 0.980 -0.304 -2.830
H11 -1.119 -1.413 -2.394
H12 -0.958 -2.654 -1.141
H13 -1.726 -1.130 -0.752
H14 1.740 -0.712 0.715
H15 0.901 -2.270 0.721
H16 1.115 1.105 2.525
H17 -1.215 0.725 3.145
H18 -0.840 3.052 1.340
H19 -1.765 1.896 0.408
H20 0.268 1.481 -0.735

Relaxed:
Positions:
C1 1.230 -0.409 -1.784
C2 0.403 -1.020 -0.931
C3 -0.925 -1.581 -1.337
C4 0.786 -1.206 0.511
O5 -0.229 -0.727 1.384
Si6 -0.243 0.779 2.039
C7 -0.767 2.099 0.811
O8 0.184 2.302 -0.240
H9 2.182 -0.014 -1.455
H10 0.980 -0.304 -2.830
H11 -1.119 -1.413 -2.394
H12 -0.958 -2.654 -1.141
H13 -1.726 -1.130 -0.752
H14 1.740 -0.712 0.715
H15 0.901 -2.270 0.721
H16 1.115 1.105 2.525
H17 -1.215 0.725 3.145
H18 -0.840 3.052 1.340
H19 -1.765 1.896 0.408
H20 0.268 1.481 -0.735

CC(=O)N/C=C\[C@@H](O)C#N

Relaxed:
Positions:
C1 -2.538 0.278 0.642
C2 -1.202 -0.343 0.351
O3 -1.017 -1.050 -0.625
N4 -0.214 -0.023 1.239
C5 1.121 -0.457 1.174
C6 1.923 -0.436 0.106
C7 1.649 0.108 -1.274
O8 1.209 -0.872 -2.177
C9 0.739 1.279 -1.237
N10 0.036 2.197 -1.202
H11 -2.684 0.496 1.697
H12 -2.590 1.212 0.082
H13 -3.320 -0.385 0.286
H14 -0.496 0.458 2.073
H15 1.505 -0.848 2.107
H16 2.900 -0.879 0.231
H17 2.592 0.480 -1.673
H18 0.384 -1.217 -1.798

2.718 eV higher:
Positions:
C1 -2.666 0.233 0.710
C2 -1.282 -0.313 0.295
O3 -0.995 -1.041 -0.708
N4 -0.348 0.097 1.170
C5 1.153 -0.455 1.221
C6 1.847 -0.478 0.053
C7 1.622 0.152 -1.318
O8 1.310 -0.895 -2.059
C9 0.747 1.237 -1.230
N10 0.010 2.222 -1.231
H11 -2.648 0.350 1.760
H12 -2.668 1.243 0.248
H13 -3.282 -0.423 0.083
H14 -0.649 0.430 2.063
H15 1.356 -0.735 2.062
H16 2.886 -0.846 0.043
H17 2.540 0.521 -1.674
H18 0.401 -1.275 -1.845

O=C(O)[C@@H](Cl)CCl

Relaxed:
Positions:
O1 -1.328 -0.638 1.141
C2 -0.152 -0.609 0.912
O3 0.797 -1.004 1.772
C4 0.454 -0.147 -0.399
Cl5 0.503 -1.572 -1.477
C6 -0.383 0.925 -1.053
Cl7 -0.282 2.409 -0.073
H8 0.343 -1.317 2.565
H9 1.479 0.176 -0.251
H10 -1.424 0.622 -1.095
H11 -0.005 1.153 -2.043

1.737 eV higher:
Positions:
O1 -1.344 -0.609 1.053
C2 -0.194 -0.605 0.904
O3 0.814 -1.066 1.748
C4 0.511 -0.229 -0.284
Cl5 0.520 -1.407 -1.500
C6 -0.279 0.911 -1.076
Cl7 -0.326 2.558 -0.038
H8 0.392 -1.289 2.647
H9 1.454 0.323 -0.219
H10 -1.278 0.845 -1.161
H11 -0.139 1.118 -2.127

CSN(C(=O)O)P(C)C

6.882 eV higher:
Positions:
C1 0.145 2.308 -1.036
S2 -1.004 1.214 -0.379
N3 -0.476 -0.267 -0.705
C4 -0.453 -0.758 -1.899
O5 -0.665 -0.133 -2.767
O6 0.126 -2.077 -2.098
P7 0.261 -1.238 0.732
C8 1.333 0.051 1.584
C9 -1.103 -1.209 1.935
H10 -0.202 3.385 -0.995
H11 1.170 2.126 -0.426
H12 0.241 2.176 -2.185
H13 0.102 -2.279 -2.781
H14 1.659 -0.355 2.409
H15 0.849 0.794 1.677
H16 2.292 0.179 0.842
H17 -1.860 -1.840 1.538
H18 -1.363 -0.226 2.030
H19 -0.776 -1.658 2.796

Relaxed:
Positions:
C1 0.199 2.277 -1.077
S2 -1.071 1.224 -0.370
N3 -0.385 -0.321 -0.614
C4 -0.428 -0.796 -1.914
O5 -0.789 -0.160 -2.873
O6 -0.001 -2.072 -2.002
P7 0.300 -1.259 0.703
C8 1.362 0.007 1.483
C9 -1.094 -1.210 1.885
H10 -0.150 3.300 -0.937
H11 1.146 2.145 -0.560
H12 0.297 2.068 -2.139
H13 -0.049 -2.282 -2.942
H14 1.718 -0.405 2.427
H15 0.824 0.935 1.677
H16 2.230 0.203 0.853
H17 -1.915 -1.819 1.508
H18 -1.443 -0.193 2.066
H19 -0.750 -1.643 2.824

O=C(CCl)OO[N+](=O)[O-]

Relaxed:
Positions:
O1 -0.432 0.135 -1.442
C2 -0.593 0.089 -0.267
C3 -1.622 0.829 0.546
Cl4 -2.974 -0.262 0.909
O5 0.174 -0.670 0.600
O6 1.073 -1.473 -0.118
N7 2.269 -0.647 -0.474
O8 2.259 0.487 -0.124
O9 3.047 -1.318 -1.069
H10 -1.203 1.174 1.485
H11 -1.995 1.656 -0.046

0.621 eV higher:
Positions:
O1 -0.423 0.162 -1.411
C2 -0.585 0.080 -0.250
C3 -1.633 0.817 0.503
Cl4 -2.979 -0.223 0.980
O5 0.189 -0.625 0.656
O6 1.115 -1.510 -0.133
N7 2.291 -0.608 -0.486
O8 2.201 0.543 -0.176
O9 3.101 -1.328 -1.182
H10 -1.170 1.207 1.469
H11 -1.986 1.629 -0.025

CS(=O)(=O)[C@@H](O)/C=C\c1ccncc1

0.574 eV higher:
Positions:
C1 -1.573 -0.371 3.134
S2 -1.030 -1.396 1.842
O3 0.393 -1.610 1.888
O4 -1.899 -2.536 1.704
C5 -1.409 -0.388 0.387
O6 -2.834 -0.301 0.273
C7 -0.898 1.050 0.487
C8 0.134 1.572 -0.157
C9 1.073 0.872 -1.140
C10 1.420 1.524 -2.283
C11 2.289 0.900 -3.223
N12 2.743 -0.379 -3.012
C13 2.368 -0.986 -1.897
C14 1.587 -0.373 -0.890
H15 -2.563 -0.076 3.039
H16 -0.870 0.428 3.318
H17 -1.475 -1.054 4.066
H18 -0.949 -0.951 -0.454
H19 -3.156 -1.220 0.349
H20 -1.509 1.693 1.087
H21 0.340 2.587 -0.077
H22 1.111 2.495 -2.510
H23 2.559 1.387 -4.141
H24 2.813 -1.932 -1.731
H25 1.389 -0.943 -0.027

Relaxed:
Positions:
C1 -1.555 -0.401 3.200
S2 -1.036 -1.379 1.828
O3 0.381 -1.583 1.910
O4 -1.922 -2.508 1.724
C5 -1.411 -0.361 0.370
O6 -2.806 -0.301 0.245
C7 -0.891 1.029 0.472
C8 0.156 1.545 -0.185
C9 1.056 0.861 -1.128
C10 1.439 1.526 -2.295
C11 2.264 0.880 -3.203
N12 2.742 -0.355 -3.025
C13 2.394 -0.973 -1.895
C14 1.568 -0.419 -0.923
H15 -2.586 -0.095 3.039
H16 -0.890 0.451 3.306
H17 -1.484 -1.055 4.066
H18 -0.934 -0.921 -0.442
H19 -3.137 -1.206 0.294
H20 -1.493 1.685 1.089
H21 0.336 2.606 -0.062
H22 1.087 2.528 -2.499
H23 2.558 1.377 -4.119
H24 2.801 -1.966 -1.752
H25 1.364 -0.964 -0.012

C=CC/C=N\OC(=O)COC(C)=O

Relaxed:
Positions:
C1 -0.086 -4.315 -1.823
C2 0.278 -3.199 -1.196
C3 0.713 -3.157 0.243
C4 -0.249 -2.338 1.050
N5 -0.281 -1.067 1.152
O6 0.782 -0.496 0.404
C7 0.768 0.869 0.433
O8 1.652 1.458 -0.109
C9 -0.389 1.524 1.163
O10 -0.260 2.929 1.069
C11 -0.575 3.438 -0.148
C12 -0.271 4.901 -0.203
O13 -1.032 2.772 -1.036
H14 -0.077 -5.273 -1.321
H15 -0.396 -4.299 -2.857
H16 0.259 -2.249 -1.715
H17 1.706 -2.714 0.319
H18 0.747 -4.167 0.649
H19 -1.049 -2.824 1.594
H20 -1.332 1.179 0.745
H21 -0.355 1.273 2.218
H22 -0.649 5.315 -1.131
H23 -0.710 5.408 0.651
H24 0.808 5.034 -0.151

1.422 eV higher:
Positions:
C1 -0.051 -4.277 -1.792
C2 0.260 -3.210 -1.238
C3 0.698 -3.096 0.260
C4 -0.315 -2.282 1.004
N5 -0.253 -1.030 1.229
O6 0.852 -0.501 0.464
C7 0.795 0.836 0.425
O8 1.687 1.412 -0.106
C9 -0.382 1.553 1.106
O10 -0.265 2.826 1.046
C11 -0.612 3.424 -0.181
C12 -0.280 4.914 -0.204
O13 -1.034 2.791 -0.999
H14 -0.067 -5.253 -1.285
H15 -0.384 -4.247 -2.823
H16 0.225 -2.223 -1.704
H17 1.677 -2.734 0.295
H18 0.837 -4.081 0.653
H19 -1.062 -2.883 1.575
H20 -1.304 1.179 0.716
H21 -0.367 1.272 2.155
H22 -0.587 5.368 -1.135
H23 -0.706 5.370 0.648
H24 0.810 5.106 -0.141